A molecule relaxed and distorted: calculated positions (nm); atoms in the order of the SMILES, hydrogens last

## CC[C@H](CCl)N=O

306.8 kJ/mol higher:
Positions:
C1 -0.1795 -0.0838 -0.0516
C2 -0.0337 -0.0943 -0.0341
C3 0.0226 0.0541 0.0032
C4 0.1917 0.0491 0.0015
Cl5 0.2517 0.2107 0.0317
N6 -0.0220 0.0978 0.1247
O7 -0.1092 0.1840 0.1313
H8 -0.2056 -0.1778 -0.0464
H9 -0.2454 -0.0473 0.0267
H10 -0.1978 -0.0262 -0.1301
H11 0.0222 -0.1319 -0.1126
H12 0.0118 -0.1491 0.0741
H13 -0.0101 0.1183 -0.0714
H14 0.2071 -0.0015 0.0985
H15 0.2396 -0.0007 -0.0603

Relaxed:
Positions:
C1 -0.1723 -0.0900 -0.0408
C2 -0.0212 -0.0876 -0.0223
C3 0.0334 0.0531 0.0016
C4 0.1841 0.0508 0.0129
Cl5 0.2505 0.2155 0.0284
N6 -0.0198 0.0983 0.1331
O7 -0.1011 0.1869 0.1247
H8 -0.2067 -0.1911 -0.0617
H9 -0.2239 -0.0549 0.0483
H10 -0.2022 -0.0262 -0.1240
H11 0.0280 -0.1274 -0.1112
H12 0.0079 -0.1512 0.0616
H13 0.0000 0.1226 -0.0757
H14 0.2150 -0.0049 0.1009
H15 0.2284 0.0065 -0.0759